## Weakest bonds, computed (gas phase, 298.15 K, from a machine-learned potential, ±0.02 eV)

| molecule | weakest bond | bond dissociation enthalpy (eV) |
| --- | --- | --- |
| O=[N+]([O-])N1CCOC(S)C1 | N-N | 2.039 |